**Calculated conformers (gas phase, atoms numbered as in the SMILES, hydrogens last, ±0.1 kcal/mol)**

O=C(Nc1cnoc1)N[C@]1(F)CC[C@H](S(=O)(=O)c2ccsn2)C1

conformer,shape,ΔE (kcal/mol)
1,O1-C2-N3-C4 -1°; C2-N3-C4-C5 -177°; O1-C2-N9-C10 -156°; C2-N9-C10-F11 -69°; C13-C14-S15-O16 -179°,0.00
2,O1-C2-N3-C4 2°; C2-N3-C4-C5 176°; O1-C2-N9-C10 13°; C2-N9-C10-F11 67°; C13-C14-S15-O16 -49°,0.74
3,O1-C2-N3-C4 1°; C2-N3-C4-C5 179°; O1-C2-N9-C10 14°; C2-N9-C10-F11 67°; C13-C14-S15-O16 -180°,0.77
4,O1-C2-N3-C4 3°; C2-N3-C4-C5 177°; O1-C2-N9-C10 9°; C2-N9-C10-F11 178°; C13-C14-S15-O16 -179°,1.11
5,O1-C2-N3-C4 2°; C2-N3-C4-C5 179°; O1-C2-N9-C10 15°; C2-N9-C10-F11 68°; C13-C14-S15-O16 67°,1.26

O=C(Nc1cnoc1)N[C@]1(F)CC[C@@H](S(=O)(=O)c2ccsn2)C1

conformer,shape,ΔE (kcal/mol)
1,O1-C2-N3-C4 5°; C2-N3-C4-C5 -10°; O1-C2-N9-C10 -176°; C2-N9-C10-F11 -60°; C13-C14-S15-O16 -44°,0.00
2,O1-C2-N3-C4 -2°; C2-N3-C4-C5 180°; O1-C2-N9-C10 -15°; C2-N9-C10-F11 -68°; C13-C14-S15-O16 -49°,0.10
3,O1-C2-N3-C4 1°; C2-N3-C4-C5 178°; O1-C2-N9-C10 154°; C2-N9-C10-F11 68°; C13-C14-S15-O16 67°,0.13
4,O1-C2-N3-C4 -1°; C2-N3-C4-C5 178°; O1-C2-N9-C10 156°; C2-N9-C10-F11 68°; C13-C14-S15-O16 -49°,0.26
5,O1-C2-N3-C4 -4°; C2-N3-C4-C5 27°; O1-C2-N9-C10 -15°; C2-N9-C10-F11 -68°; C13-C14-S15-O16 65°,1.73

O=C(Nc1cnoc1)c1nnc[nH]1

conformer,shape,ΔE (kcal/mol)
1,O1-C2-N3-C4 0°; C2-N3-C4-C5 -180°; O1-C2-C9-N10 180°,0.00
2,O1-C2-N3-C4 0°; C2-N3-C4-C5 0°; O1-C2-C9-N10 180°,1.20